# Reaction enthalpies from bond strengths (computed, gas phase, 298.15 K, bond dissociation enthalpies in kcal/mol, ±0.5 kcal/mol)

CSC(C)(C)CCO + O → CC(C)(O)CCO + CS; broken C-S in CSC(C)(C)CCO 70.5, O-H in O 118.6; formed C-O in CC(C)(O)CCO 97.7, S-H in CS 86.1; ΔH 189.1 - 183.8 = 5.3 kcal/mol